# Computed reaction energies (gas phase, 298.15 K, ±0.7 kcal/mol)

reaction: reaction enthalpy (kcal/mol)
COc1cccc(C(=O)CC(F)(F)F)c1 + chlorine, ClCl ⇌ O=C(CC(F)(F)F)c1cccc(OCCl)c1 + hydrogen chloride, Cl: -29.3
COc1cccc(C(=O)CC(F)(F)F)c1 + methane, C ⇌ CC(F)(F)F + COc1cccc(C(C)=O)c1: -3.0
COc1cccc(C(=O)CC(F)(F)F)c1 + nitric acid, O[N+](=O)[O-] ⇌ COc1cc(C(=O)CC(F)(F)F)cc([N+](=O)[O-])c1 + water, O: -28.9
COCOC(=O)COS(C)(=O)=O + methane, C ⇌ CCOS(C)(=O)=O + COCOC=O: 6.4
COCOC(=O)COS(C)(=O)=O + chlorine, ClCl ⇌ COC(Cl)OC(=O)COS(C)(=O)=O + hydrogen chloride, Cl: -30.3
COCOC(=O)COS(C)(=O)=O + chlorine, ClCl ⇌ COCOC(=O)C(Cl)OS(C)(=O)=O + hydrogen chloride, Cl: -24.1
COCOC(=O)COS(C)(=O)=O + water, O ⇌ COCOC(=O)CO + CS(=O)(=O)O: 1.4
CSCS(=O)(=O)NC[N+](=O)[O-] + chlorine, ClCl ⇌ O=[N+]([O-])CNS(=O)(=O)CSCCl + hydrogen chloride, Cl: -26.1
CSCS(=O)(=O)NC[N+](=O)[O-] + 3 hydrogen, [H][H] ⇌ CSCS(=O)(=O)NCN + 2 water, O: -107.3
CSCS(=O)(=O)NC[N+](=O)[O-] + chlorine, ClCl ⇌ CSC(Cl)S(=O)(=O)NC[N+](=O)[O-] + hydrogen chloride, Cl: -22.5
CSCS(=O)(=O)NC[N+](=O)[O-] + hydrogen peroxide, OO ⇌ CS(=O)CS(=O)(=O)NC[N+](=O)[O-] + water, O: -53.2
O=[N+]([O-])Oc1ccc(Cc2ccccc2)cc1 + water, O ⇌ Oc1ccc(Cc2ccccc2)cc1 + nitric acid, O[N+](=O)[O-]: 0.3
O=[N+]([O-])Oc1ccc(Cc2ccccc2)cc1 + chlorine, ClCl ⇌ O=[N+]([O-])Oc1ccc(C(Cl)c2ccccc2)cc1 + hydrogen chloride, Cl: -27.6
O=[N+]([O-])Oc1ccc(Cc2ccccc2)cc1 + methane, C ⇌ Cc1ccc(O[N+](=O)[O-])cc1 + toluene, Cc1ccccc1: 2.5
O=[N+]([O-])Oc1ccc(Cc2ccccc2)cc1 + chlorine, ClCl ⇌ O=[N+]([O-])Oc1ccc(Cc2ccc(Cl)cc2)cc1 + hydrogen chloride, Cl: -29.2
CN(C)C=Cc1ccncc1 + hydrogen bromide, Br ⇌ CN(C)C(Br)Cc1ccncc1: -14.9
CN(C)C=Cc1ccncc1 + hydrogen, [H][H] ⇌ CN(C)CCc1ccncc1: -20.1
CN(C)C=Cc1ccncc1 + chlorine, ClCl ⇌ CN(C)C=Cc1ccncc1Cl + hydrogen chloride, Cl: -29.4
CN(C)C=Cc1ccncc1 + chlorine, ClCl ⇌ CN(C)C=Cc1ccnc(Cl)c1 + hydrogen chloride, Cl: -31.6
O=C1CCC(CO)CC1C1CC1 + hydrogen cyanide, C#N ⇌ N#CC1(O)CCC(CO)CC1C1CC1: -13.1
O=C1CCC(CO)CC1C1CC1 + hydrogen, [H][H] ⇌ CCCC1CC(CO)CCC1=O: -35.6
O=C1CCC(CO)CC1C1CC1 + hydrogen, [H][H] ⇌ CC(C)C1CC(CO)CCC1=O: -36.7
O=C1CCC(CO)CC1C1CC1 + methanol, CO ⇌ COC1(O)CCC(CO)CC1C1CC1: -9.6
CC(=O)Oc1cc2ccc(S)cc2o1 + chlorine, ClCl ⇌ O=C(CCl)Oc1cc2ccc(S)cc2o1 + hydrogen chloride, Cl: -22.1
CC(=O)Oc1cc2ccc(S)cc2o1 + chlorine, ClCl ⇌ CC(=O)Oc1cc2cc(Cl)c(S)cc2o1 + hydrogen chloride, Cl: -28.6
CC(=O)Oc1cc2ccc(S)cc2o1 + water, O ⇌ acetic acid, CC(=O)O + Oc1cc2ccc(S)cc2o1: -3.3
CC(=O)Oc1cc2ccc(S)cc2o1 + methane, C ⇌ ethane, CC + O=COc1cc2ccc(S)cc2o1: 10.6
C#CC=C(CC(C)=O)C1CC1 + chlorine, ClCl ⇌ C#CC=C(CC(=O)CCl)C1CC1 + hydrogen chloride, Cl: -25.0
C#CC=C(CC(C)=O)C1CC1 + methane, C ⇌ acetylene, C#C + CC=C(CC(C)=O)C1CC1: 11.2
C#CC=C(CC(C)=O)C1CC1 + hydrogen, [H][H] ⇌ C#CC=C(CC(C)=O)C(C)C: -36.7
C#CC=C(CC(C)=O)C1CC1 + methanol, CO ⇌ C#CC=C(CC(C)(O)OC)C1CC1: -8.5
C=CC(Cl)OC=C[SiH3] + chlorine, ClCl ⇌ C=CC(Cl)(Cl)OC=C[SiH3] + hydrogen chloride, Cl: -26.8
C=CC(Cl)OC=C[SiH3] + hydrogen chloride, Cl ⇌ CC(Cl)C(Cl)OC=C[SiH3]: -17.1
C=CC(Cl)OC=C[SiH3] + water, O ⇌ C=CC(O)OC=C[SiH3] + hydrogen chloride, Cl: -0.4
C=CC(Cl)OC=C[SiH3] + hydrogen bromide, Br ⇌ [SiH3]C=COC(Cl)CCBr: -19.3
CSSCOc1ccccc1 + chlorine, ClCl ⇌ ClCSSCOc1ccccc1 + hydrogen chloride, Cl: -26.3
CSSCOc1ccccc1 + nitric acid, O[N+](=O)[O-] ⇌ CSSCOc1cccc([N+](=O)[O-])c1 + water, O: -30.4
CSSCOc1ccccc1 + chlorine, ClCl ⇌ CSSCOc1ccccc1Cl + hydrogen chloride, Cl: -27.1
CSSCOc1ccccc1 + nitric acid, O[N+](=O)[O-] ⇌ CSSCOc1ccc([N+](=O)[O-])cc1 + water, O: -31.1
COC1CCCSC1 + chlorine, ClCl ⇌ COC1CCCSC1Cl + hydrogen chloride, Cl: -29.0
COC1CCCSC1 + chlorine, ClCl ⇌ COC1CSCCC1Cl + hydrogen chloride, Cl: -30.0
COC1CCCSC1 + hydrogen peroxide, OO ⇌ COC1CCCS(=O)C1 + water, O: -51.9
CC(C)(C)c1cc(C#N)c(C(N)=O)o1 + chlorine, ClCl ⇌ CC(C)(CCl)c1cc(C#N)c(C(N)=O)o1 + hydrogen chloride, Cl: -28.0
CC(C)(C)c1cc(C#N)c(C(N)=O)o1 + chlorine, ClCl ⇌ CC(C)(C)c1oc(C(N)=O)c(C#N)c1Cl + hydrogen chloride, Cl: -23.1
CC(C)(C)c1cc(C#N)c(C(N)=O)o1 + water, O ⇌ CC(C)(C)c1cc(C(N)=O)c(C(N)=O)o1: -24.1
CC(C)(C)c1cc(C#N)c(C(N)=O)o1 + methane, C ⇌ Cc1oc(C(C)(C)C)cc1C#N + formamide, NC=O: 4.4